## Computed bond strengths (isolated molecules, 298.15 K, ±0.5 kcal/mol)

### CC(C)c1cccnn1

bond	radicals formed	bond dissociation enthalpy (kcal/mol)
C-H	CC(C)c1c[c]cnn1 + hydrogen atom, [H]	111.0
C-H	CC(C)c1[c]ccnn1 + hydrogen atom, [H]	110.4
C-H	CC(C)c1cc[c]nn1 + hydrogen atom, [H]	108.9
C-H	[CH2]C(C)c1cccnn1 + hydrogen atom, [H]	101.7
C-C	isopropyl radical, C[CH]C + [c]1cccnn1	99.4
C-H	C[C](C)c1cccnn1 + hydrogen atom, [H]	86.9
C-C	methyl radical, [CH3] + C[CH]c1cccnn1	77.8

### CCc1ccc(C)nn1

bond	radicals formed	bond dissociation enthalpy (kcal/mol)
C-H	CCc1[c]cc(C)nn1 + hydrogen atom, [H]	110.5
C-H	CCc1c[c]c(C)nn1 + hydrogen atom, [H]	110.3
C-H	[CH2]Cc1ccc(C)nn1 + hydrogen atom, [H]	101.7
C-C	CCc1cc[c]nn1 + methyl radical, [CH3]	101.5
C-C	ethyl radical, [CH2]C + Cc1cc[c]nn1	100.4
C-H	[CH2]c1ccc(CC)nn1 + hydrogen atom, [H]	91.7
C-H	C[CH]c1ccc(C)nn1 + hydrogen atom, [H]	88.2
C-C	methyl radical, [CH3] + [CH2]c1ccc(C)nn1	79.5

### CCc1ccc(F)nn1

bond	radicals formed	bond dissociation enthalpy (kcal/mol)
C-F	CCc1cc[c]nn1 + fluorine atom, [F]	125.3
C-H	CCc1c[c]c(F)nn1 + hydrogen atom, [H]	112.8
C-H	CCc1[c]cc(F)nn1 + hydrogen atom, [H]	111.5
C-C	ethyl radical, [CH2]C + Fc1cc[c]nn1	101.8
C-H	[CH2]Cc1ccc(F)nn1 + hydrogen atom, [H]	101.7
C-H	C[CH]c1ccc(F)nn1 + hydrogen atom, [H]	88.6
C-C	methyl radical, [CH3] + [CH2]c1ccc(F)nn1	80.0

### CCc1ccc(N)nn1

bond	radicals formed	bond dissociation enthalpy (kcal/mol)
C-H	CCc1[c]cc(N)nn1 + hydrogen atom, [H]	110.7
C-H	CCc1c[c]c(N)nn1 + hydrogen atom, [H]	110.3
C-N	CCc1cc[c]nn1 + amino radical, [NH2]	105.5
C-H	[CH2]Cc1ccc(N)nn1 + hydrogen atom, [H]	101.5
C-C	ethyl radical, [CH2]C + Nc1cc[c]nn1	100.7
N-H	CCc1ccc([NH])nn1 + hydrogen atom, [H]	95.1
C-H	C[CH]c1ccc(N)nn1 + hydrogen atom, [H]	87.7
C-C	methyl radical, [CH3] + [CH2]c1ccc(N)nn1	78.6

### CN(C)c1cccnn1

bond	radicals formed	bond dissociation enthalpy (kcal/mol)
C-H	CN(C)c1c[c]cnn1 + hydrogen atom, [H]	110.9
C-H	CN(C)c1cc[c]nn1 + hydrogen atom, [H]	109.6
C-H	CN(C)c1[c]ccnn1 + hydrogen atom, [H]	108.8
C-N	C[N]C + [c]1cccnn1	97.1
C-H	[CH2]N(C)c1cccnn1 + hydrogen atom, [H]	90.6
C-N	methyl radical, [CH3] + C[N]c1cccnn1	75.2

### COc1ccc(C)nn1

bond	radicals formed	bond dissociation enthalpy (kcal/mol)
C-H	COc1[c]cc(C)nn1 + hydrogen atom, [H]	112.5
C-H	COc1c[c]c(C)nn1 + hydrogen atom, [H]	110.9
C-O	methoxy radical, C[O] + Cc1cc[c]nn1	105.0
C-C	COc1cc[c]nn1 + methyl radical, [CH3]	102.0
C-H	[CH2]Oc1ccc(C)nn1 + hydrogen atom, [H]	98.9
C-H	[CH2]c1ccc(OC)nn1 + hydrogen atom, [H]	91.5
C-O	methyl radical, [CH3] + Cc1ccc([O])nn1	75.2